# Calculated tautomers (gas phase, 298.15 K, ±0.5 kcal/mol)

tautomer A: tautomer B | ΔH (A to B) (kcal/mol) | ΔG (A to B) (kcal/mol)
- CC(C)(C)COC(O)=NC[N+](=O)[O-]: CC(C)(C)COC(=O)NC[N+](=O)[O-] | -19.1 | -19.5
- CC(C)(C)COC(O)=NC=[N+]([O-])O: CC(C)(C)COC(=O)NC[N+](=O)[O-] | -22.6 | -23.1
- CC(C)(C)COC(=O)NC=[N+]([O-])O: CC(C)(C)COC(=O)NC[N+](=O)[O-] | -12.4 | -11.6
- CC(C)CN=C(O)OCC(=N)O: CC(C)CNC(=O)OCC(N)=O | -32.1 | -31.9
- CC(C)CN=C(O)OCC(N)=O: CC(C)CNC(=O)OCC(N)=O | -20.0 | -20.2
- CC(C)CNC(=O)OC=C(N)O: CC(C)CNC(=O)OCC(N)=O | -23.9 | -24.2
- CC(C)CNC(=O)OCC(=N)O: CC(C)CNC(=O)OCC(N)=O | -11.3 | -11.8
- CC(C)CN=C(O)OC=CO: CC(C)CNC(=O)OCC=O | -28.0 | -27.7
- CC(C)CN=C(O)OCC=O: CC(C)CNC(=O)OCC=O | -20.0 | -19.9
- CC(C)CNC(=O)OC=CO: CC(C)CNC(=O)OCC=O | -6.9 | -7.1
- CC(C)CN=C(O)OCCl: CC(C)CNC(=O)OCCl | -21.4 | -21.2
- CC(C)CN=C(O)OCF: CC(C)CNC(=O)OCF | -21.4 | -21.4
- CC(C)CN=C(O)OCN(C)C: CC(C)CNC(=O)OCN(C)C | -18.9 | -19.1